Calculated positions (pm), relaxed molecules. Atoms in no particular order

C1: at (12.7, 117.0, 27.8)
H2: at (-91.6, -193.3, -347.1)
C3: at (128.6, 159.3, 384.5)
F4: at (53.2, 266.3, 412.0)
H5: at (-25.5, 178.4, -52.7)
H6: at (-245.6, -214.3, -260.9)
H7: at (147.6, -101.3, 316.1)
C8: at (80.0, -97.6, 112.2)
C9: at (0.2, -81.7, -125.4)
C10: at (-124.4, -32.1, -203.9)
H11: at (93.8, -203.9, 98.0)
H12: at (-76.5, 237.2, -455.9)
C13: at (-58.5, -224.5, -132.8)
H14: at (10.5, -306.9, -148.3)
C15: at (42.4, 174.9, 150.4)
F16: at (256.3, 201.0, 384.5)
H17: at (27.2, 280.8, 165.8)
H18: at (-203.3, -6.1, -133.0)
F19: at (116.0, 74.2, 487.1)
C20: at (110.3, -40.4, 235.1)
C21: at (-143.6, -177.9, -252.8)
H22: at (-120.6, -245.0, -45.6)
C23: at (91.3, 96.1, 254.0)
H24: at (87.0, -74.7, -191.3)
C25: at (-90.8, 160.8, -383.6)
C26: at (-107.8, 73.9, -301.6)
C27: at (31.2, -19.8, 7.3)

Bonds of each atom but hydrogen, with their lengths:
C1: H5 108.2, C15 138.8, C27 139.6
C3: F4 133.8, F16 134.3, F19 133.9, C23 149.7
F4: C3 133.8
C8: H11 108.1, C20 138.9, C27 139.4
C9: C10 155.4, C13 154.6, H24 109.2, C27 149.7
C10: C9 155.4, H18 109.2, C21 155.0, C26 145.1
C13: C9 154.6, H14 108.6, C21 154.3, H22 109.0
C15: C1 138.8, H17 108.1, C23 139.0
F16: C3 134.3
F19: C3 133.9
C20: H7 108.0, C8 138.9, C23 139.1
C21: H2 108.8, H6 108.6, C10 155.0, C13 154.3
C23: C3 149.7, C15 139.0, C20 139.1
C25: H12 106.2, C26 120.7
C26: C10 145.1, C25 120.7
C27: C1 139.6, C8 139.4, C9 149.7

Triple bond: C25#C26
Aromatic bonds: C1:C15, C1:C27, C8:C20, C8:C27, C15:C23, C20:C23

SMILES: C#C[C@H]1CC[C@@H]1c1ccc(C(F)(F)F)cc1

Atoms in the order of the SMILES: C25, C26, C10, C21, C13, C9, C27, C8, C20, C23, C3, F19, F16, F4, C15, C1

C1: at (-110.3, -153.8, -174.3)
H2: at (207.6, 77.6, 77.6)
C3: at (31.2, 186.5, 43.0)
H4: at (-58.3, -30.5, 229.2)
C5: at (100.8, 54.5, 77.7)
O6: at (1.1, 267.4, 144.7)
H7: at (-45.1, -240.2, -187.2)
C8: at (73.8, -48.5, -30.7)
H9: at (-214.1, -184.9, -169.6)
O10: at (11.4, 217.8, -71.1)
H11: at (-95.5, -88.6, -260.5)
O12: at (-156.8, -39.7, 29.5)
H13: at (124.3, -142.4, -7.0)
S14: at (71.7, -4.2, 247.3)
H15: at (17.6, 219.4, 227.4)
H16: at (114.3, -13.0, -125.5)
C17: at (-73.6, -77.4, -50.4)

Bonds of each atom but hydrogen, with their lengths:
C1: H7 109.0, H9 108.5, H11 109.1, C17 150.1
C3: C5 153.2, O6 133.4, O10 120.0
C5: H2 109.3, C3 153.2, C8 151.9, S14 181.8
O6: C3 133.4, H15 97.0
C8: C5 151.9, H13 109.2, H16 109.0, C17 151.5
O10: C3 120.0
O12: C17 121.4
S14: H4 133.9, C5 181.8
C17: C1 150.1, C8 151.5, O12 121.4

Double bonds: C3=O10, O12=C17

SMILES: CC(=O)C[C@H](S)C(=O)O

Atoms in the order of the SMILES: C1, C17, O12, C8, C5, S14, C3, O10, O6

H1: at (185.6, 180.1, 42.8)
C2: at (-72.1, -31.7, -50.6)
H3: at (-186.4, -217.6, -82.1)
H4: at (10.4, 14.8, 182.6)
H5: at (-151.5, 30.9, -89.6)
H6: at (84.5, 70.9, -152.2)
O7: at (81.0, 80.8, 180.8)
C8: at (-93.6, -175.9, -45.3)
O9: at (-107.5, -96.7, 73.2)
H10: at (139.9, -52.6, -38.1)
Br11: at (-38.7, 281.7, 25.3)
C12: at (89.8, 130.6, 53.6)
C13: at (66.4, 26.5, -54.4)
H14: at (-7.8, -241.9, -45.9)

Bonds of each atom but hydrogen, with their lengths:
C2: H5 108.4, C8 145.9, O9 144.2, C13 150.3
O7: H4 96.7, C12 136.9
C8: C2 145.9, H3 108.2, O9 143.2, H14 108.2
O9: C2 144.2, C8 143.2
Br11: C12 200.4
C12: H1 108.4, O7 136.9, Br11 200.4, C13 151.8
C13: C2 150.3, H6 108.9, H10 109.2, C12 151.8

SMILES: O[C@H](Br)C[C@H]1CO1

Atoms in the order of the SMILES: O7, C12, Br11, C13, C2, C8, O9

C1: at (-100.7, 19.6, 97.3)
C2: at (-8.0, -4.1, -235.6)
C3: at (63.5, 30.7, -101.9)
H4: at (-200.8, -112.2, -184.7)
H5: at (53.0, 137.6, -82.2)
H6: at (30.7, -96.4, -278.9)
H7: at (-25.4, -148.8, -9.3)
O8: at (-33.9, -27.1, 204.2)
C9: at (-67.5, 36.8, 327.9)
C10: at (-52.7, -45.1, -28.8)
C11: at (-137.6, -28.6, -155.8)
H12: at (-197.6, 61.8, -147.9)
O13: at (-184.5, 105.9, 104.0)
H14: at (-9.3, 73.0, -312.3)
H15: at (243.5, -173.3, -92.9)
H16: at (-48.2, 143.6, 321.4)
H17: at (-4.2, -9.3, 402.7)
H18: at (283.3, 4.6, 64.1)
H19: at (330.7, 37.2, -169.4)
H20: at (-172.5, 21.1, 351.1)
Si21: at (238.6, -26.8, -73.1)

Bonds of each atom but hydrogen, with their lengths:
C1: O8 134.4, C10 149.6, O13 120.5
C2: C3 155.6, H6 109.0, C11 154.2, H14 108.8
C3: C2 155.6, H5 109.2, C10 156.8, Si21 186.5
O8: C1 134.4, C9 143.2
C9: O8 143.2, H16 108.7, H17 108.3, H20 108.7
C10: C1 149.6, C3 156.8, H7 109.0, C11 153.7
C11: C2 154.2, H4 108.7, C10 153.7, H12 108.8
O13: C1 120.5
Si21: C3 186.5, H15 147.9, H18 147.7, H19 147.8

Double bond: C1=O13

SMILES: COC(=O)[C@H]1CC[C@@H]1[SiH3]

Atoms in the order of the SMILES: C9, O8, C1, O13, C10, C11, C2, C3, Si21

H1: at (-112.6, -210.5, 5.7)
H2: at (-63.5, 133.2, 174.3)
O3: at (251.6, 145.4, 86.3)
S4: at (-147.3, -84.4, 206.6)
O5: at (-30.9, -152.2, 272.1)
H6: at (112.9, -58.2, 262.1)
H7: at (-279.4, -145.7, 18.7)
H8: at (66.8, -100.7, 43.3)
H9: at (-229.1, -284.8, 118.2)
C10: at (-196.7, -191.9, 72.1)
C11: at (175.1, 61.8, 125.2)
O12: at (183.3, 8.8, 247.3)
H13: at (-150.6, 75.5, 31.8)
H14: at (16.3, 231.2, -361.4)
C15: at (64.3, 54.2, -97.0)
C16: at (-76.3, 48.7, 106.7)
H17: at (37.8, 65.6, -418.3)
H18: at (178.3, 162.9, -374.8)
C19: at (75.1, 140.5, -348.8)
C20: at (67.1, 92.6, -211.2)
C21: at (57.9, 8.3, 41.0)

Bonds of each atom but hydrogen, with their lengths:
O3: C11 119.8
S4: O5 149.8, C10 179.1, C16 180.9
O5: S4 149.8
C10: H1 108.8, S4 179.1, H7 108.7, H9 108.7
C11: O3 119.8, O12 133.4, C21 153.9
O12: H6 98.3, C11 133.4
C15: C20 120.5, C21 145.6
C16: H2 109.0, S4 180.9, H13 108.9, C21 154.8
C19: H14 108.8, H17 108.8, H18 108.8, C20 145.9
C20: C15 120.5, C19 145.9
C21: H8 109.4, C11 153.9, C15 145.6, C16 154.8

Double bonds: O3=C11, S4=O5
Triple bond: C15#C20

SMILES: CC#C[C@H](C[S@@](C)=O)C(=O)O

Atoms in the order of the SMILES: C19, C20, C15, C21, C16, S4, C10, O5, C11, O3, O12

C1: at (81.0, 150.9, -68.3)
C2: at (40.5, -74.0, 37.8)
H3: at (-165.9, -86.4, 108.7)
H4: at (-134.1, -86.7, -172.8)
H5: at (-53.7, -144.3, 326.6)
H6: at (-171.1, 88.2, -344.1)
F7: at (-113.0, -268.8, 45.4)
H8: at (105.0, 337.6, -171.8)
C9: at (-76.6, -148.6, 102.4)
C10: at (-99.4, 104.2, -264.7)
C11: at (14.0, 29.1, -67.1)
C12: at (1.3, -153.9, 233.5)
N13: at (-35.0, 221.3, -266.8)
H14: at (153.7, 174.9, 8.1)
H15: at (187.9, -28.8, 204.0)
C16: at (81.8, -32.5, 181.2)
H17: at (63.2, -243.5, 235.7)
C18: at (53.5, 242.5, -169.2)
C19: at (-78.7, 6.2, -168.5)
H20: at (110.7, -149.0, 0.7)
H21: at (35.1, 61.7, 209.4)

Bonds of each atom but hydrogen, with their lengths:
C1: C11 139.0, H14 108.2, C18 139.0
C2: C9 153.1, C11 149.5, C16 154.9, H20 109.2
F7: C9 137.9
C9: C2 153.1, H3 109.0, F7 137.9, C12 152.6
C10: H6 108.2, N13 133.7, C19 138.9
C11: C1 139.0, C2 149.5, C19 139.3
C12: H5 108.6, C9 152.6, C16 154.8, H17 108.9
N13: C10 133.7, C18 133.4
C16: C2 154.9, C12 154.8, H15 108.6, H21 108.9
C18: C1 139.0, H8 108.2, N13 133.4
C19: H4 108.2, C10 138.9, C11 139.3

Aromatic bonds: C1:C11, C1:C18, C10:N13, C10:C19, C11:C19, N13:C18

SMILES: F[C@H]1CC[C@@H]1c1ccncc1

Atoms in the order of the SMILES: F7, C9, C12, C16, C2, C11, C19, C10, N13, C18, C1